House cut from silicon, H42Si46, heated, 1.5 ps at each temperature, computed:

| temperature (K) | bonds left from before heating | pieces | outcome |
| --- | --- | --- | --- |
| 300 | 100% | 1 | holds its shape |
| 700 | 100% | 1 | holds its shape |
| 1100 | 100% | 1 | holds its shape |
| 1600 | 100% | 1 | holds its shape |
| 2200 | 100% | 1 | holds its shape |

* * *

Ring cut from germanium, Ge36H70, heated, 1.5 ps at each temperature:

| temperature (K) | bonds left from before heating | pieces | outcome |
| --- | --- | --- | --- |
| 300 | 100% | 1 | holds its shape |
| 700 | 100% | 1 | holds its shape |
| 1100 | 100% | 1 | holds its shape |
| 1600 | 100% | 1 | bends but holds |
| 2200 | 95% | 2 | loses a piece |

Pieces at the end of 2200 K: Ge36H68 and H2